# Electron affinities of radicals, calculated (gas phase, 298.15 K, ±2 kJ/mol)

{"radical": "C#Cc1cccc(C(=O)CC[NH])c1", "anion": "C#Cc1cccc(C(=O)CC[NH-])c1", "electron_affinity_kj_per_mol": 133.7}
{"radical": "CC1NCC[C]1C(N)=O", "anion": "CC1NCC[C-]1C(N)=O", "electron_affinity_kj_per_mol": 139.6}
{"radical": "CC1[N]CCC1C(N)=O", "anion": "CC1[N-]CCC1C(N)=O", "electron_affinity_kj_per_mol": 144.3}
{"radical": "C=C([O])CCc1ccccc1", "anion": "C=C([O-])CCc1ccccc1", "electron_affinity_kj_per_mol": 196.9}
{"radical": "C#Cc1cccc(C(=O)[CH]CN)c1", "anion": "C#Cc1cccc(C(=O)[CH-]CN)c1", "electron_affinity_kj_per_mol": 216.8}
{"radical": "C#Cc1cc(C(=O)OC)cc(S([CH2])(=O)=O)c1", "anion": "C#Cc1cc(C(=O)OC)cc(S([CH2-])(=O)=O)c1", "electron_affinity_kj_per_mol": 255.9}
{"radical": "[O]Cc1ccnnc1", "anion": "[O-]Cc1ccnnc1", "electron_affinity_kj_per_mol": 258.5}
{"radical": "N#Cc1ccc(CCC(Cl)CC[O])cc1", "anion": "N#Cc1ccc(CCC(Cl)CC[O-])cc1", "electron_affinity_kj_per_mol": 267.2}
{"radical": "CC1NCCC1C([NH])=O", "anion": "CC1NCCC1C([NH-])=O", "electron_affinity_kj_per_mol": 286.6}
{"radical": "[C]#Cc1cccc(C(=O)CCN)c1", "anion": "[C-]#Cc1cccc(C(=O)CCN)c1", "electron_affinity_kj_per_mol": 334.2}
{"radical": "[C]#Cc1cc(C(=O)OC)cc(S(C)(=O)=O)c1", "anion": "[C-]#Cc1cc(C(=O)OC)cc(S(C)(=O)=O)c1", "electron_affinity_kj_per_mol": 362.9}